**Vibrations, calculated (gas phase, harmonic)**

C=C[C@H](C[C@@H](C=C)C(=O)OC)OC, C10H16O3:

Harmonic vibrations (cm^-1): 11, 27, 59, 64, 81, 92, 111, 148, 164, 200, 204, 238, 266, 288, 306, 333, 373, 415, 452, 503, 545, 638, 698, 717, 794, 835, 892, 937, 942, 949, 980, 1009, 1021, 1025, 1043, 1083, 1113, 1151, 1158, 1173, 1185, 1187, 1204, 1215, 1234, 1265, 1279, 1314, 1318, 1336, 1362, 1394, 1399, 1459, 1464, 1472, 1479, 1481, 1496, 1498, 1507, 1518, 1691, 1692, 1784, 2977, 3001, 3054, 3065, 3066, 3105, 3119, 3140, 3142, 3146, 3146, 3152, 3159, 3180, 3236, 3240
Zero-point energy: 647 kJ/mol
Entropy at 298.15 K (vibrations below 60 cm^-1 counted as 60): 526.3 J/(mol K)
Rotational constants (GHz): 0.939, 0.515, 0.442

C=C[C@@H](C[C@@H](C=C)C(=O)OC)OC, C10H16O3:

Harmonic vibrations (cm^-1): 6, 52, 61, 78, 88, 101, 122, 150, 170, 198, 207, 236, 257, 279, 311, 331, 377, 424, 446, 495, 542, 646, 705, 714, 786, 842, 891, 938, 948, 950, 958, 1021, 1022, 1029, 1070, 1077, 1093, 1134, 1154, 1184, 1186, 1190, 1201, 1214, 1231, 1259, 1287, 1312, 1316, 1332, 1361, 1390, 1399, 1461, 1464, 1474, 1479, 1480, 1494, 1498, 1508, 1517, 1691, 1692, 1796, 2971, 3001, 3049, 3061, 3066, 3074, 3105, 3137, 3139, 3142, 3143, 3156, 3166, 3174, 3234, 3237
Zero-point energy: 647 kJ/mol
Entropy at 298.15 K (vibrations below 60 cm^-1 counted as 60): 521.7 J/(mol K)
Rotational constants (GHz): 0.963, 0.590, 0.412

C=C[C@@H](C[C@@H](C=C)C(C)(C)C)C(C)C, C14H26:

Harmonic vibrations (cm^-1): 8, 47, 61, 83, 88, 104, 115, 195, 214, 219, 233, 248, 265, 272, 277, 286, 300, 325, 338, 359, 380, 411, 428, 443, 475, 501, 523, 590, 664, 685, 767, 801, 864, 914, 922, 932, 933, 941, 949, 950, 959, 973, 982, 998, 1018, 1029, 1037, 1039, 1048, 1090, 1113, 1137, 1140, 1188, 1213, 1225, 1256, 1266, 1270, 1297, 1312, 1323, 1339, 1345, 1358, 1369, 1377, 1400, 1403, 1405, 1415, 1421, 1430, 1458, 1462, 1487, 1491, 1492, 1493, 1498, 1504, 1512, 1515, 1516, 1520, 1525, 1686, 1687, 3005, 3016, 3023, 3026, 3029, 3031, 3032, 3039, 3042, 3093, 3093, 3098, 3102, 3103, 3104, 3107, 3109, 3113, 3115, 3120, 3130, 3139, 3146, 3157, 3228, 3236
Zero-point energy: 966 kJ/mol
Entropy at 298.15 K (vibrations below 60 cm^-1 counted as 60): 552.9 J/(mol K)
Rotational constants (GHz): 0.919, 0.429, 0.382

C=C[C@H](C[C@@H](C=C)C(C)(C)C)N(C)C, C13H25N:

Harmonic vibrations (cm^-1): 16, 40, 58, 71, 89, 102, 120, 199, 213, 226, 238, 254, 268, 273, 278, 298, 313, 319, 334, 360, 396, 411, 435, 437, 461, 475, 523, 585, 669, 689, 793, 830, 890, 901, 933, 941, 945, 949, 955, 959, 988, 1023, 1026, 1031, 1037, 1058, 1066, 1074, 1103, 1121, 1129, 1169, 1196, 1221, 1248, 1259, 1272, 1273, 1292, 1304, 1312, 1321, 1339, 1345, 1367, 1386, 1402, 1402, 1430, 1441, 1461, 1462, 1471, 1486, 1489, 1492, 1494, 1499, 1501, 1512, 1514, 1515, 1523, 1525, 1687, 1692, 2927, 2932, 2938, 3025, 3027, 3030, 3035, 3051, 3088, 3091, 3095, 3098, 3101, 3103, 3112, 3118, 3120, 3126, 3135, 3139, 3140, 3144, 3146, 3229, 3232
Zero-point energy: 935 kJ/mol
Entropy at 298.15 K (vibrations below 60 cm^-1 counted as 60): 552.1 J/(mol K)
Rotational constants (GHz): 0.975, 0.414, 0.367

C=C[C@@H](C[C@@H](C=C)C(C)(C)C)N(C)C, C13H25N:

Harmonic vibrations (cm^-1): 21, 46, 49, 74, 86, 97, 113, 196, 208, 228, 230, 252, 257, 261, 267, 285, 297, 328, 351, 357, 402, 408, 425, 443, 449, 506, 527, 587, 672, 687, 782, 797, 872, 935, 936, 944, 948, 951, 954, 958, 993, 1010, 1026, 1030, 1038, 1044, 1054, 1073, 1109, 1121, 1131, 1173, 1190, 1197, 1237, 1261, 1272, 1280, 1299, 1307, 1320, 1332, 1346, 1356, 1384, 1398, 1402, 1409, 1429, 1442, 1456, 1462, 1470, 1486, 1487, 1491, 1491, 1497, 1506, 1509, 1514, 1515, 1523, 1525, 1685, 1687, 2951, 2964, 3024, 3026, 3029, 3030, 3039, 3048, 3065, 3074, 3091, 3095, 3098, 3102, 3109, 3112, 3114, 3116, 3121, 3126, 3139, 3141, 3153, 3228, 3235
Zero-point energy: 935 kJ/mol
Entropy at 298.15 K (vibrations below 60 cm^-1 counted as 60): 554.3 J/(mol K)
Rotational constants (GHz): 0.912, 0.442, 0.396

C=C[C@H](C[C@@H](C=C)C(C)(C)C)c1ccc(Cl)cc1, C17H23Cl:

Harmonic vibrations (cm^-1): 11, 24, 41, 46, 57, 78, 90, 117, 159, 180, 210, 222, 232, 262, 268, 278, 293, 320, 330, 355, 362, 389, 400, 412, 414, 442, 455, 500, 527, 566, 639, 651, 670, 722, 742, 792, 822, 839, 848, 872, 896, 934, 939, 947, 950, 959, 960, 961, 980, 992, 1017, 1024, 1032, 1034, 1037, 1074, 1098, 1114, 1120, 1121, 1174, 1198, 1213, 1231, 1253, 1259, 1271, 1282, 1305, 1317, 1322, 1324, 1341, 1353, 1360, 1381, 1403, 1403, 1430, 1438, 1460, 1462, 1485, 1487, 1492, 1494, 1513, 1515, 1524, 1530, 1620, 1644, 1686, 1689, 3022, 3025, 3027, 3032, 3037, 3053, 3088, 3096, 3100, 3103, 3110, 3114, 3119, 3129, 3132, 3140, 3144, 3178, 3178, 3210, 3211, 3229, 3234
Zero-point energy: 929 kJ/mol
Entropy at 298.15 K (vibrations below 60 cm^-1 counted as 60): 602.2 J/(mol K)
Rotational constants (GHz): 0.728, 0.159, 0.149